## Calculated reaction enthalpies from bond strengths (gas phase, 298.15 K, bond dissociation enthalpies in kJ/mol, ±2 kJ/mol)

Cc1cnccc1Cl + methane (C) -> Cc1nccc(Cl)c1C + hydrogen ([H][H]): ΔH 38.2 kJ/mol
  broken: C-H in Cc1cnccc1Cl 448.9, C-H in methane (C) 438.0
  formed: C-C in Cc1nccc(Cl)c1C 413.3, H-H in hydrogen ([H][H]) 435.4

C#CCC=COCCN + hydrogen sulfide (S) -> NCS + C#CCC=COC: ΔH 23.6 kJ/mol
  broken: C-C in C#CCC=COCCN 342.8, S-H in hydrogen sulfide (S) 380.5
  formed: C-S in NCS 288.9, C-H in C#CCC=COC 410.8